Relaxed molecules, calculated positions (Å). Atoms in the order of the SMILES, hydrogens last

## C=CCC(O)(O)CS

Double bond: C1=C2

Angles: C1–C2–C3 124°, C2–C3–C4 111°, C3–C4–O5 107°, C3–C4–O6 111°, C3–C4–C7 111°, O5–C4–O6 111°, O5–C4–C7 112°, O6–C4–C7 106°, C4–C7–S8 113°

atom	x (Å)	y (Å)	z (Å)
C1	-1.743	-1.750	1.423
C2	-0.463	-1.433	1.226
C3	0.099	-1.048	-0.106
C4	0.399	0.450	-0.171
O5	1.347	0.711	0.828
O6	-0.772	1.206	0.027
C7	0.916	0.842	-1.549
S8	1.470	2.563	-1.629
H9	-2.445	-1.780	0.598
H10	-2.118	-2.001	2.405
H11	0.219	-1.405	2.066
H12	-0.612	-1.286	-0.898
H13	1.029	-1.586	-0.297
H14	1.642	1.620	0.692
H15	-1.183	0.886	0.837
H16	0.149	0.662	-2.297
H17	1.792	0.242	-1.786
H18	0.275	3.105	-1.371

## COC(=O)[C@@H]1C[C@H]1CF

Double bond: C3=O4

Angles: C1–O2–C3 114°, O2–C3–O4 124°, O2–C3–C5 112°, O4–C3–C5 125°, C3–C5–C6 117°, C3–C5–C7 116°, C6–C5–C7 59°, C5–C6–C7 60°, C5–C7–C6 60°, C5–C7–C8 118°, C6–C7–C8 119°, C7–C8–F9 110°

atom	x (Å)	y (Å)	z (Å)
C1	-3.070	-0.814	0.940
O2	-2.030	-0.528	-0.002
C3	-0.796	-0.534	0.520
O4	-0.560	-0.769	1.680
C5	0.226	-0.210	-0.499
C6	1.586	-0.839	-0.319
C7	1.401	0.611	-0.025
C8	1.979	1.611	-0.966
F9	1.203	2.762	-0.989
H10	-3.993	-0.774	0.376
H11	-2.925	-1.799	1.376
H12	-3.070	-0.071	1.734
H13	-0.135	-0.038	-1.500
H14	2.114	-1.114	-1.220
H15	1.698	-1.503	0.524
H16	1.375	0.889	1.019
H17	2.012	1.215	-1.982
H18	2.984	1.905	-0.663

## C=C[C@@H](O/C=C\CO)C(=O)O

Double bonds: C1=C2, C5=C6, C9=O10

Angles: C1–C2–C3 123°, C2–C3–O4 108°, C2–C3–C9 109°, O4–C3–C9 110°, C3–O4–C5 113°, O4–C5–C6 122°, C5–C6–C7 124°, C6–C7–O8 111°, C3–C9–O10 126°, C3–C9–O11 111°, O10–C9–O11 124°

C3 [C@@H]: H15, O4, C9 clockwise seen from C2
C5=C6 Z: O4 and C7 on the same side

atom	x (Å)	y (Å)	z (Å)
C1	-2.467	0.062	-2.472
C2	-1.259	0.139	-1.922
C3	-1.017	-0.011	-0.451
O4	0.047	-0.913	-0.272
C5	0.217	-1.301	1.037
C6	1.415	-1.321	1.613
C7	2.661	-0.810	0.955
O8	2.988	0.492	1.416
C9	-0.659	1.350	0.145
O10	0.455	1.745	0.364
O11	-1.761	2.077	0.374
H12	-2.606	0.193	-3.535
H13	-3.347	-0.130	-1.873
H14	-0.375	0.330	-2.517
H15	-1.926	-0.364	0.047
H16	-0.693	-1.612	1.542
H17	1.472	-1.668	2.636
H18	3.509	-1.442	1.209
H19	2.539	-0.819	-0.129
H20	2.269	1.067	1.129
H21	-1.467	2.936	0.705

## C=C[C@@H](OC(=O)CP(C)C)c1cccs1

Double bonds: C1=C2, C5=O6
Aromatic bonds: C11:C12, C11:S15, C12:C13, C13:C14, C14:S15

Angles: C1–C2–C3 123°, C2–C3–O4 106°, C2–C3–C11 114°, O4–C3–C11 109°, C3–O4–C5 116°, O4–C5–O6 123°, O4–C5–C7 111°, O6–C5–C7 125°, C5–C7–P8 114°, C7–P8–C9 101°, C7–P8–C10 101°, C9–P8–C10 99°, C3–C11–C12 127°, C3–C11–S15 122°, C12–C11–S15 111°, C11–C12–C13 113°, C12–C13–C14 112°, C13–C14–S15 112°, C11–S15–C14 92°

C3 [C@@H]: H19, O4, C11 clockwise seen from C2

atom	x (Å)	y (Å)	z (Å)
C1	-0.933	3.766	-1.768
C2	-0.209	2.658	-1.638
C3	-0.466	1.642	-0.573
O4	-0.696	0.384	-1.262
C5	-1.480	-0.503	-0.611
O6	-2.018	-0.267	0.443
C7	-1.548	-1.802	-1.344
P8	-0.405	-3.112	-0.669
C9	1.126	-2.137	-0.387
C10	-1.007	-3.229	1.059
C11	0.664	1.475	0.395
C12	0.564	1.200	1.732
C13	1.831	1.018	2.351
C14	2.865	1.154	1.469
S15	2.309	1.510	-0.109
H16	-1.761	3.974	-1.103
H17	-0.714	4.493	-2.535
H18	0.617	2.453	-2.311
H19	-1.366	1.892	-0.013
H20	-2.558	-2.202	-1.260
H21	-1.302	-1.661	-2.394
H22	1.499	-1.748	-1.333
H23	1.879	-2.808	0.025
H24	0.983	-1.306	0.305
H25	-1.986	-3.707	1.075
H26	-1.079	-2.257	1.544
H27	-0.314	-3.863	1.613
H28	-0.386	1.112	2.235
H29	1.968	0.799	3.399
H30	3.920	1.077	1.663

## C=C(CO/C=C\CC)c1ccc([N+](=O)[O-])cc1

Double bonds: C1=C2, C5=C6, N13=O14
Aromatic bonds: C9:C10, C9:C17, C10:C11, C11:C12, C12:C16, C16:C17

Angles: C1–C2–C3 120°, C1–C2–C9 122°, C3–C2–C9 118°, C2–C3–O4 113°, C3–O4–C5 113°, O4–C5–C6 122°, C5–C6–C7 125°, C6–C7–C8 112°, C2–C9–C10 121°, C2–C9–C17 121°, C10–C9–C17 119°, C9–C10–C11 121°, C10–C11–C12 119°, C11–C12–N13 119°, C11–C12–C16 122°, N13–C12–C16 119°, C12–N13–O14 118°, C12–N13–O15 118°, O14–N13–O15 125°, C12–C16–C17 119°, C9–C17–C16 121°

C5=C6 Z: O4 and C7 on the same side

atom	x (Å)	y (Å)	z (Å)
C1	-2.844	-1.482	1.169
C2	-2.157	-0.457	0.652
C3	-2.427	0.945	1.135
O4	-1.239	1.684	1.370
C5	-0.454	1.151	2.360
C6	0.874	1.218	2.317
C7	1.669	1.775	1.178
C8	2.567	0.713	0.545
C9	-1.147	-0.639	-0.413
C10	-0.874	0.387	-1.325
C11	0.064	0.215	-2.333
C12	0.738	-0.992	-2.413
N13	1.748	-1.172	-3.461
O14	2.336	-2.243	-3.502
O15	1.941	-0.242	-4.231
C16	0.508	-2.025	-1.519
C17	-0.432	-1.837	-0.519
H18	-2.738	-2.491	0.796
H19	-3.554	-1.322	1.969
H20	-2.975	1.516	0.387
H21	-3.037	0.902	2.042
H22	-0.993	0.705	3.189
H23	1.410	0.819	3.169
H24	0.991	2.183	0.431
H25	2.286	2.602	1.536
H26	3.148	1.130	-0.277
H27	1.967	-0.110	0.157
H28	3.263	0.304	1.277
H29	-1.393	1.331	-1.249
H30	0.280	0.998	-3.043
H31	1.070	-2.942	-1.605
H32	-0.593	-2.619	0.208

## C[Si](C)(C)[C@@H]1NC(=O)[C@@H]1C(F)F

Double bond: C7=O8

Angles: C1–Si2–C3 112°, C1–Si2–C4 110°, C1–Si2–C5 109°, C3–Si2–C4 109°, C3–Si2–C5 113°, C4–Si2–C5 104°, Si2–C5–N6 115°, Si2–C5–C9 126°, N6–C5–C9 87°, C5–N6–C7 96°, N6–C7–O8 133°, N6–C7–C9 91°, O8–C7–C9 136°, C5–C9–C7 86°, C5–C9–C10 118°, C7–C9–C10 114°, C9–C10–F11 110°, C9–C10–F12 110°, F11–C10–F12 107°

atom	x (Å)	y (Å)	z (Å)
C1	1.665	1.579	0.991
Si2	0.410	0.971	-0.244
C3	-1.309	1.559	0.178
C4	0.848	1.565	-1.962
C5	0.532	-0.920	-0.360
N6	-0.302	-1.539	-1.418
C7	-0.839	-2.512	-0.623
O8	-1.589	-3.425	-0.835
C9	-0.117	-1.944	0.620
C10	-1.040	-1.429	1.686
F11	-1.510	-2.465	2.417
F12	-0.352	-0.616	2.541
H13	2.667	1.234	0.735
H14	1.430	1.231	1.996
H15	1.686	2.670	1.006
H16	-1.386	2.626	-0.038
H17	-1.545	1.420	1.233
H18	-2.067	1.051	-0.421
H19	1.826	1.199	-2.278
H20	0.877	2.655	-1.996
H21	0.110	1.236	-2.695
H22	1.589	-1.175	-0.492
H23	-0.277	-1.462	-2.421
H24	0.585	-2.642	1.072
H25	-1.892	-0.867	1.306

## CS(=O)(=O)c1cc(-c2ccccc2)no1

Double bonds: S2=O3, S2=O4
Aromatic bonds: C5:C6, C5:O15, C6:C7, C7:N14, C8:C9, C8:C13, C9:C10, C10:C11, C11:C12, C12:C13, N14:O15

Angles: C1–S2–O3 108°, C1–S2–O4 109°, C1–S2–C5 102°, O3–S2–O4 121°, O3–S2–C5 108°, O4–S2–C5 105°, S2–C5–C6 130°, S2–C5–O15 118°, C6–C5–O15 111°, C5–C6–C7 103°, C6–C7–C8 128°, C6–C7–N14 111°, C8–C7–N14 121°, C7–C8–C9 120°, C7–C8–C13 120°, C9–C8–C13 119°, C8–C9–C10 120°, C9–C10–C11 120°, C10–C11–C12 120°, C11–C12–C13 120°, C8–C13–C12 120°, C7–N14–O15 106°, C5–O15–N14 108°

atom	x (Å)	y (Å)	z (Å)
C1	2.549	-3.611	0.913
S2	1.565	-2.701	2.055
O3	0.689	-3.610	2.719
O4	2.402	-1.806	2.791
C5	0.604	-1.674	0.995
C6	0.555	-0.328	0.899
C7	-0.432	-0.112	-0.110
C8	-0.926	1.164	-0.640
C9	-2.038	1.197	-1.486
C10	-2.496	2.407	-1.983
C11	-1.855	3.595	-1.642
C12	-0.750	3.567	-0.801
C13	-0.286	2.356	-0.301
N14	-0.901	-1.254	-0.566
O15	-0.247	-2.258	0.139
H16	3.156	-4.283	1.517
H17	3.176	-2.921	0.356
H18	1.891	-4.175	0.259
H19	1.123	0.381	1.472
H20	-2.534	0.272	-1.743
H21	-3.358	2.426	-2.635
H22	-2.217	4.537	-2.029
H23	-0.247	4.485	-0.532
H24	0.577	2.343	0.350

## CO[C@@H]1O[C@H]1c1ccc([N+](=O)[O-])cc1

Double bond: N10=O11
Aromatic bonds: C6:C7, C6:C14, C7:C8, C8:C9, C9:C13, C13:C14

Angles: C1–O2–C3 112°, O2–C3–O4 117°, O2–C3–C5 119°, O4–C3–C5 60°, C3–O4–C5 61°, C3–C5–O4 59°, C3–C5–C6 122°, O4–C5–C6 117°, C5–C6–C7 120°, C5–C6–C14 121°, C7–C6–C14 120°, C6–C7–C8 121°, C7–C8–C9 118°, C8–C9–N10 119°, C8–C9–C13 122°, N10–C9–C13 119°, C9–N10–O11 118°, C9–N10–O12 118°, O11–N10–O12 125°, C9–C13–C14 119°, C6–C14–C13 120°

atom	x (Å)	y (Å)	z (Å)
C1	-0.596	4.034	-1.886
O2	-0.603	2.632	-2.124
C3	-0.215	1.930	-1.021
O4	1.177	1.841	-0.768
C5	0.478	0.661	-1.211
C6	0.359	-0.453	-0.241
C7	-0.019	-1.717	-0.689
C8	-0.180	-2.765	0.206
C9	0.056	-2.524	1.550
N10	-0.112	-3.625	2.506
O11	-0.464	-4.709	2.063
O12	0.108	-3.393	3.685
C13	0.450	-1.281	2.024
C14	0.600	-0.242	1.117
H15	0.414	4.380	-1.672
H16	-0.963	4.506	-2.790
H17	-1.253	4.286	-1.051
H18	-0.814	2.101	-0.129
H19	0.689	0.387	-2.239
H20	-0.192	-1.884	-1.744
H21	-0.475	-3.750	-0.116
H22	0.633	-1.146	3.078
H23	0.923	0.733	1.451